Distorted molecules: calculated positions (Å), displacements from the relaxed shape (Å), forces (eV/Å, ±0.009) and work on the way back, half of force times distance (eV); atoms in the order of the SMILES, hydrogens last

## C[S@@](=O)[C@@H]1N[C@H]1c1ccc([N+](=O)[O-])cc1

{"atoms": ["C", "S", "O", "C", "N", "C", "C", "C", "C", "C", "N", "O", "O", "C", "C", "H", "H", "H", "H", "H", "H", "H", "H", "H", "H"],
 "positions": [[3.384, 3.021, -0.405], [2.054, 2.792, 0.781], [1.051, 3.876, 0.529], [1.31, 1.346, -0.063], [0.343, 1.702, -1.169], [-0.161, 1.17, 0.083], [-0.767, -0.228, 0.154], [-0.614, -1.041, -0.957], [-1.107, -2.302, -0.939], [-1.807, -2.755, 0.227], [-2.369, -4.095, 0.253], [-2.91, -4.417, 1.312], [-2.237, -4.791, -0.738], [-1.981, -1.899, 1.343], [-1.432, -0.626, 1.293], [2.871, 3.135, -1.391], [3.877, 3.928, -0.093], [4.01, 2.171, -0.406], [1.978, 0.491, -0.185], [0.257, 2.672, -1.159], [-0.626, 1.863, 0.768], [-0.089, -0.698, -1.824], [-1.055, -2.973, -1.787], [-2.459, -2.281, 2.196], [-1.569, -0.002, 2.14]],
 "displacements": [[0.032, 0.0, 0.009], [0.022, 0.025, 0.005], [0.001, 0.015, -0.026], [0.005, -0.008, 0.007], [-0.038, 0.038, -0.024], [-0.01, 0.006, -0.049], [-0.026, -0.031, 0.01], [-0.009, 0.006, -0.003], [0.029, 0.027, -0.019], [-0.004, -0.013, 0.004], [-0.004, 0.002, -0.013], [0.014, 0.029, 0.016], [0.0, 0.002, -0.009], [-0.02, 0.019, 0.016], [-0.007, 0.012, 0.017], [-0.043, -0.003, 0.012], [0.003, 0.0, 0.025], [-0.02, 0.001, -0.024], [0.017, -0.012, 0.019], [0.011, -0.005, -0.008], [0.002, -0.036, -0.002], [0.006, -0.011, 0.012], [-0.009, 0.029, -0.03], [0.034, -0.003, 0.004], [-0.028, -0.025, 0.015]],
 "forces": [[-1.777, 0.786, -0.821], [-0.877, -0.289, -0.18], [0.494, -0.267, 0.081], [-0.417, 0.448, -0.53], [1.213, -2.92, 0.467], [-0.162, -0.741, 1.014], [0.965, 2.162, -0.632], [0.288, 0.23, 0.144], [-1.646, -2.124, 1.079], [0.727, 1.801, -0.465], [0.103, 0.33, 0.812], [0.012, -0.361, -0.649], [-0.192, -0.206, 0.061], [0.814, -0.956, -1.796], [-0.341, -0.921, -0.358], [0.615, 0.07, 0.686], [0.304, 0.157, -0.118], [0.83, -0.853, 0.086], [-0.272, 0.23, -0.191], [-0.318, 2.279, 0.117], [-0.108, 0.296, 0.01], [0.135, 0.362, -0.23], [0.131, 0.085, 0.115], [-0.613, -0.257, 0.856], [0.09, 0.66, 0.441]],
 "work": [[0.032], [0.014], [0.003], [0.005], [0.084], [0.026], [0.049], [0.001], [0.063], [0.014], [0.005], [0.01], [0.0], [0.032], [0.007], [0.009], [0.001], [0.01], [0.006], [0.008], [0.005], [0.003], [0.001], [0.008], [0.006]]}

Sum of the work: 0.403 eV. Energy above the relaxed shape: 0.407 eV

## O=C(CC(F)F)O/N=C\c1cccs1

{"atoms": ["O", "C", "C", "C", "F", "F", "O", "N", "C", "C", "C", "C", "C", "S", "H", "H", "H", "H", "H", "H", "H"],
 "positions": [[1.003, -2.011, -1.748], [1.053, -1.552, -0.645], [1.899, -2.092, 0.476], [2.521, -3.407, 0.08], [1.578, -4.381, 0.087], [3.452, -3.747, 1.012], [0.222, -0.331, -0.361], [0.463, 0.068, 0.922], [-0.291, 1.094, 1.083], [-1.216, 1.746, 0.188], [-1.95, 2.855, 0.556], [-2.795, 3.324, -0.471], [-2.688, 2.561, -1.605], [-1.575, 1.284, -1.434], [2.68, -1.372, 0.712], [1.309, -2.227, 1.379], [2.994, -3.4, -0.897], [-0.199, 1.528, 2.071], [-1.871, 3.303, 1.535], [-3.448, 4.178, -0.382], [-3.214, 2.691, -2.536]],
 "displacements": [[0.0, 0.0, 0.0], [0.0, 0.0, 0.0], [0.0, 0.0, 0.0], [0.0, 0.0, 0.0], [0.0, 0.0, 0.0], [0.0, 0.0, 0.0], [-0.075, 0.112, 0.025], [0.0, 0.0, 0.0], [0.0, 0.0, 0.0], [0.0, 0.0, 0.0], [0.0, 0.0, 0.0], [0.0, 0.0, 0.0], [0.0, 0.0, 0.0], [0.0, 0.0, 0.0], [0.0, 0.0, 0.0], [0.0, 0.0, 0.0], [0.0, 0.0, 0.0], [0.0, 0.0, 0.0], [0.0, 0.0, 0.0], [0.0, 0.0, 0.0], [0.0, 0.0, 0.0]],
 "forces": [[-0.131, 0.594, 0.873], [-1.263, 1.192, -0.849], [-0.175, 0.269, 0.108], [-0.003, -0.087, -0.044], [0.011, 0.03, -0.006], [-0.046, 0.052, -0.023], [2.339, -3.925, -1.685], [-0.693, 1.08, 0.346], [0.104, 0.591, 1.288], [0.04, -0.064, -0.009], [-0.032, 0.042, 0.01], [0.024, -0.015, 0.007], [-0.032, 0.01, -0.039], [-0.054, 0.073, -0.002], [-0.008, 0.026, 0.008], [-0.007, 0.024, 0.003], [0.01, -0.002, -0.007], [-0.087, 0.108, 0.019], [0.001, -0.009, -0.011], [-0.001, 0.003, 0.002], [0.001, 0.004, 0.011]],
 "work": [[0.0], [0.0], [0.0], [0.0], [0.0], [0.0], [0.329], [0.0], [0.0], [0.0], [0.0], [0.0], [0.0], [0.0], [0.0], [0.0], [0.0], [0.0], [0.0], [0.0], [0.0]]}

Sum of the work: 0.329 eV. Energy above the relaxed shape: 0.356 eV